# Isomers (computed, isolated molecules, 298.15 K, from a machine-learned potential, ±1.2 kJ/mol)

## C2H5ClFNO2S

isomer: enthalpy above the lowest of these (kJ/mol)
O=S(=O)(CCl)NCF: 0.0
O=S(=O)(CF)NCCl: 21.4

## C5H6ClF3O

FC(F)(F)OC/C=C/CCl: 0.0
FC(F)(F)OC/C=C\CCl: 7.9